# Conformers, computed (gas phase, atoms numbered as in the SMILES, hydrogens last, ±0.004 eV)

## CC[C@@](C#N)(Cc1ccccc1NN)c1nnn[nH]1

conformer: shape, ΔE (eV)
- 1: C1-C2-C3-C4 58°; C2-C3-C6-C7 -175°; C3-C6-C7-C8 94°; C11-C12-N13-N14 131°; C12-N13-N14-H32 147°, 0.000
- 2: C1-C2-C3-C4 176°; C2-C3-C6-C7 -175°; C3-C6-C7-C8 74°; C11-C12-N13-N14 115°; C12-N13-N14-H32 168°, 0.075
- 3: C1-C2-C3-C4 59°; C2-C3-C6-C7 -29°; C3-C6-C7-C8 108°; C11-C12-N13-N14 12°; C12-N13-N14-H32 92°, 0.158
- 4: C1-C2-C3-C4 -59°; C2-C3-C6-C7 -179°; C3-C6-C7-C8 -2°; C11-C12-N13-N14 -17°; C12-N13-N14-H32 -37°, 0.218
- 5: C1-C2-C3-C4 54°; C2-C3-C6-C7 -65°; C3-C6-C7-C8 -9°; C11-C12-N13-N14 16°; C12-N13-N14-H32 92°, 0.240

## CC[C@@H](C(=O)[C@@]1(C#N)CS1)c1nc(NN)c[nH]1

- 1: C1-C2-C3-C4 64°; C2-C3-C4-O5 57°; C3-C4-C6-C7 43°; C2-C3-C11-N12 104°; N12-C13-N14-N15 158°, 0.000
- 2: C1-C2-C3-C4 64°; C2-C3-C4-O5 57°; C3-C4-C6-C7 44°; C2-C3-C11-N12 105°; N12-C13-N14-N15 -158°, 0.002
- 3: C1-C2-C3-C4 172°; C2-C3-C4-O5 -65°; C3-C4-C6-C7 56°; C2-C3-C11-N12 -49°; N12-C13-N14-N15 -154°, 0.021
- 4: C1-C2-C3-C4 -68°; C2-C3-C4-O5 87°; C3-C4-C6-C7 32°; C2-C3-C11-N12 78°; N12-C13-N14-N15 25°; hydrogen bond N17-H···O5 2.12 Å, 0.036
- 5: C1-C2-C3-C4 63°; C2-C3-C4-O5 56°; C3-C4-C6-C7 44°; C2-C3-C11-N12 108°; N12-C13-N14-N15 31°, 0.042

## CC[C@@H](C(=O)[C@]1(C#N)CS1)c1nc(NN)c[nH]1

- 1: C1-C2-C3-C4 -65°; C2-C3-C4-O5 111°; C3-C4-C6-C7 -29°; C2-C3-C11-N12 66°; N12-C13-N14-N15 21°; hydrogen bond N17-H···O5 2.07 Å, 0.000
- 2: C1-C2-C3-C4 172°; C2-C3-C4-O5 102°; C3-C4-C6-C7 -21°; C2-C3-C11-N12 92°; N12-C13-N14-N15 -158°; hydrogen bond N17-H···O5 2.18 Å, 0.008
- 3: C1-C2-C3-C4 65°; C2-C3-C4-O5 45°; C3-C4-C6-C7 -34°; C2-C3-C11-N12 100°; N12-C13-N14-N15 159°, 0.063
- 4: C1-C2-C3-C4 167°; C2-C3-C4-O5 -106°; C3-C4-C6-C7 -52°; C2-C3-C11-N12 -41°; N12-C13-N14-N15 157°, 0.091
- 5: C1-C2-C3-C4 65°; C2-C3-C4-O5 45°; C3-C4-C6-C7 54°; C2-C3-C11-N12 120°; N12-C13-N14-N15 -161°, 0.120

## CC[C@@H](C(=O)Nc1coc(C(C)(C)CC)c1Cl)[P@@](C)CS(C)(=O)=O

- 1: C1-C2-C3-C4 -178°; C2-C3-C4-O5 49°; C3-C4-N6-C7 -171°; C4-N6-C7-C8 -5°; O9-C10-C11-C12 -178°; hydrogen bond N6-H···O23 2.08 Å, 0.000
- 2: C1-C2-C3-C4 170°; C2-C3-C4-O5 53°; C3-C4-N6-C7 -177°; C4-N6-C7-C8 -1°; O9-C10-C11-C12 -121°, 0.143
- 3: C1-C2-C3-C4 162°; C2-C3-C4-O5 39°; C3-C4-N6-C7 -173°; C4-N6-C7-C8 -11°; O9-C10-C11-C12 123°, 0.175
- 4: C1-C2-C3-C4 176°; C2-C3-C4-O5 -113°; C3-C4-N6-C7 172°; C4-N6-C7-C8 9°; O9-C10-C11-C12 -170°, 0.228
- 5: C1-C2-C3-C4 174°; C2-C3-C4-O5 -130°; C3-C4-N6-C7 173°; C4-N6-C7-C8 3°; O9-C10-C11-C12 125°, 0.295

## CC[C@@H](C(=O)Nc1coc(C(C)(C)CC)c1Cl)[P@](C)CS(C)(=O)=O

- 1: C1-C2-C3-C4 169°; C2-C3-C4-O5 38°; C3-C4-N6-C7 -177°; C4-N6-C7-C8 -4°; O9-C10-C11-C12 -179°; hydrogen bond N6-H···O23 2.06 Å, 0.000
- 2: C1-C2-C3-C4 168°; C2-C3-C4-O5 38°; C3-C4-N6-C7 -176°; C4-N6-C7-C8 -5°; O9-C10-C11-C12 123°; hydrogen bond N6-H···O24 2.05 Å, 0.046
- 3: C1-C2-C3-C4 67°; C2-C3-C4-O5 39°; C3-C4-N6-C7 -179°; C4-N6-C7-C8 -117°; O9-C10-C11-C12 122°; hydrogen bond N6-H···O23 1.99 Å, 0.091
- 4: C1-C2-C3-C4 162°; C2-C3-C4-O5 -159°; C3-C4-N6-C7 176°; C4-N6-C7-C8 1°; O9-C10-C11-C12 60°, 0.162
- 5: C1-C2-C3-C4 66°; C2-C3-C4-O5 40°; C3-C4-N6-C7 -175°; C4-N6-C7-C8 -4°; O9-C10-C11-C12 129°; hydrogen bond N6-H···O23 2.09 Å, 0.164

## CC/C(C(=O)OC)=C(/Br)c1cc(C)ns1

- 1: C1-C2-C3-C4 73°; C2-C3-C4-O5 57°; C3-C4-O6-C7 -179°; C3-C8-C10-C11 -129°, 0.000
- 2: C1-C2-C3-C4 74°; C2-C3-C4-O5 56°; C3-C4-O6-C7 -178°; C3-C8-C10-C11 39°, 0.008
- 3: C1-C2-C3-C4 73°; C2-C3-C4-O5 59°; C3-C4-O6-C7 -178°; C3-C8-C10-C11 42°, 0.009
- 4: C1-C2-C3-C4 -75°; C2-C3-C4-O5 87°; C3-C4-O6-C7 180°; C3-C8-C10-C11 140°, 0.018
- 5: C1-C2-C3-C4 76°; C2-C3-C4-O5 -74°; C3-C4-O6-C7 179°; C3-C8-C10-C11 77°, 0.043